# Calculated conformers (isolated molecules, atoms numbered as in the SMILES, hydrogens last, ±0.4 kJ/mol)

## C#CC[C@@H]1NC(=O)[C@H]1CC

{"conformer": "1", "shape": "C2-C3-C4-N5 -67°; C6-C8-C9-C10 172°", "energy_above_the_lowest_kj_per_mol": 0.00}
{"conformer": "2", "shape": "C2-C3-C4-N5 -67°; C6-C8-C9-C10 -73°", "energy_above_the_lowest_kj_per_mol": 0.23}
{"conformer": "3", "shape": "C2-C3-C4-N5 172°; C6-C8-C9-C10 -73°", "energy_above_the_lowest_kj_per_mol": 0.67}
{"conformer": "4", "shape": "C2-C3-C4-N5 175°; C6-C8-C9-C10 174°", "energy_above_the_lowest_kj_per_mol": 0.87}
{"conformer": "5", "shape": "C2-C3-C4-N5 172°; C6-C8-C9-C10 46°", "energy_above_the_lowest_kj_per_mol": 2.11}

## C#CC[C@@H]1NC(=O)[C@H]1CC(=O)O

{"conformer": "1", "shape": "C2-C3-C4-N5 -67°; C6-C8-C9-C10 170°; C8-C9-C10-O11 -4°; C9-C10-O12-H21 179°", "energy_above_the_lowest_kj_per_mol": 0.00}
{"conformer": "2", "shape": "C2-C3-C4-N5 51°; C6-C8-C9-C10 168°; C8-C9-C10-O11 -6°; C9-C10-O12-H21 179°", "energy_above_the_lowest_kj_per_mol": 2.87}
{"conformer": "3", "shape": "C2-C3-C4-N5 169°; C6-C8-C9-C10 48°; C8-C9-C10-O11 7°; C9-C10-O12-H21 -180°", "energy_above_the_lowest_kj_per_mol": 5.17}
{"conformer": "4", "shape": "C2-C3-C4-N5 -68°; C6-C8-C9-C10 48°; C8-C9-C10-O11 9°; C9-C10-O12-H21 -180°", "energy_above_the_lowest_kj_per_mol": 7.86}

## C#CC[C@@H]1NC(=O)[C@@H]1CF

{"conformer": "1", "shape": "C2-C3-C4-N5 -67°; C6-C8-C9-F10 -170°", "energy_above_the_lowest_kj_per_mol": 0.00}
{"conformer": "2", "shape": "C2-C3-C4-N5 174°; C6-C8-C9-F10 -45°", "energy_above_the_lowest_kj_per_mol": 2.31}
{"conformer": "3", "shape": "C2-C3-C4-N5 -69°; C6-C8-C9-F10 -46°", "energy_above_the_lowest_kj_per_mol": 3.28}
{"conformer": "4", "shape": "C2-C3-C4-N5 38°; C6-C8-C9-F10 -174°", "energy_above_the_lowest_kj_per_mol": 5.15}

## C#CC[C@@H]1NC(=O)[C@H]1CF

{"conformer": "1", "shape": "C2-C3-C4-N5 -66°; C6-C8-C9-F10 170°", "energy_above_the_lowest_kj_per_mol": 0.00}
{"conformer": "2", "shape": "C2-C3-C4-N5 169°; C6-C8-C9-F10 52°", "energy_above_the_lowest_kj_per_mol": 0.82}
{"conformer": "3", "shape": "C2-C3-C4-N5 -67°; C6-C8-C9-F10 53°", "energy_above_the_lowest_kj_per_mol": 1.93}
{"conformer": "4", "shape": "C2-C3-C4-N5 52°; C6-C8-C9-F10 169°", "energy_above_the_lowest_kj_per_mol": 2.65}

## C#CC[C@@H]1NC(=O)[C@@H]1CN

{"conformer": "1", "shape": "C2-C3-C4-N5 177°; C6-C8-C9-N10 -36°; C8-C9-N10-H19 69°", "energy_above_the_lowest_kj_per_mol": 0.00}
{"conformer": "2", "shape": "C2-C3-C4-N5 -67°; C6-C8-C9-N10 -172°; C8-C9-N10-H19 177°", "energy_above_the_lowest_kj_per_mol": 2.09}
{"conformer": "3", "shape": "C2-C3-C4-N5 -67°; C6-C8-C9-N10 69°; C8-C9-N10-H19 -53°", "energy_above_the_lowest_kj_per_mol": 3.49}
{"conformer": "4", "shape": "C2-C3-C4-N5 175°; C6-C8-C9-N10 74°; C8-C9-N10-H19 -176°", "energy_above_the_lowest_kj_per_mol": 4.09}

## C#CC[C@@H]1NC(=O)[C@@H]1CO

{"conformer": "1", "shape": "C2-C3-C4-N5 -65°; C6-C8-C9-O10 -36°; C8-C9-O10-H19 66°", "energy_above_the_lowest_kj_per_mol": 0.00}
{"conformer": "2", "shape": "C2-C3-C4-N5 178°; C6-C8-C9-O10 -36°; C8-C9-O10-H19 68°", "energy_above_the_lowest_kj_per_mol": 0.99}
{"conformer": "3", "shape": "C2-C3-C4-N5 -67°; C6-C8-C9-O10 68°; C8-C9-O10-H19 -52°", "energy_above_the_lowest_kj_per_mol": 3.27}